## Conformers, calculated (isolated molecules, atoms numbered as in the SMILES, hydrogens last, ±0.4 kJ/mol)

### CC(C)(C)C[C@@H](F)Br

conformer: shape, relative energy (kJ/mol)
1: C1-C2-C5-C6 177°; C2-C5-C6-F7 70°, 0.0
2: C1-C2-C5-C6 179°; C2-C5-C6-F7 152°, 5.6
3: C1-C2-C5-C6 -52°; C2-C5-C6-F7 -43°, 11.9

### CC(C)[C@@H](Br)CB(O)O

1: C1-C2-C4-Br5 -175°; C2-C4-C6-B7 -51°; C4-C6-B7-O8 133°; C6-B7-O8-H20 178°; C6-B7-O9-H21 1°, 0.0
2: C1-C2-C4-Br5 64°; C2-C4-C6-B7 65°; C4-C6-B7-O8 24°; C6-B7-O8-H20 177°; C6-B7-O9-H21 3°, 6.0
3: C1-C2-C4-Br5 60°; C2-C4-C6-B7 57°; C4-C6-B7-O8 65°; C6-B7-O8-H20 3°; C6-B7-O9-H21 -180°, 10.0

### CC(C)[C@@H](Br)CC#N

1: C1-C2-C4-Br5 -63°; C2-C4-C6-C7 57°, 0.0
2: C1-C2-C4-Br5 64°; C2-C4-C6-C7 -52°, 3.7
3: C1-C2-C4-Br5 -64°; C2-C4-C6-C7 168°, 5.0
4: C1-C2-C4-Br5 165°; C2-C4-C6-C7 169°, 7.0
5: C1-C2-C4-Br5 161°; C2-C4-C6-C7 67°, 7.7